**Computed conformers of CN(C)CC(=O)/N=C\Br (isolated molecules, atoms numbered as in the SMILES, hydrogens last, ±0.4 kJ/mol)**

conformer,shape,energy above the lowest (kJ/mol)
1,C1-N2-C4-C5 64°; N2-C4-C5-O6 5°; C4-C5-N7-C8 92°,0.0
2,C1-N2-C4-C5 -164°; N2-C4-C5-O6 -162°; C4-C5-N7-C8 83°,1.3
3,C1-N2-C4-C5 160°; N2-C4-C5-O6 113°; C4-C5-N7-C8 107°,2.2
4,C1-N2-C4-C5 -167°; N2-C4-C5-O6 3°; C4-C5-N7-C8 95°,2.5